A relaxed molecule: calculated positions (pm); atoms in the order of the SMILES, hydrogens last

23
C9H14
C -339.5 362.4 122.6
C -271.0 229.9 130.2
C -175.6 188.9 45.3
C -110.2 60.0 53.5
C -14.5 19.0 -32.0
C 50.6 -110.0 -24.1
C 146.0 -151.3 -109.0
C 215.2 -283.5 -101.2
C 365.4 -268.5 -78.5
H -325.0 419.4 214.4
H -301.4 421.3 39.3
H -447.1 350.2 109.4
H -301.3 163.0 210.1
H -144.4 254.9 -35.0
H -141.3 -6.3 133.5
H 16.6 85.3 -112.1
H 18.8 -176.4 55.7
H 177.6 -84.2 -188.3
H 198.8 -338.6 -194.1
H 170.9 -342.8 -21.0
H 411.0 -209.9 -158.3
H 414.8 -365.5 -75.8
H 385.1 -217.4 15.7

Bonds of each atom but hydrogen, with their lengths:
C1: C2 149.4, H10 109.0, H11 108.9, H12 109.1
C2: C1 149.4, C3 134.1, H13 108.5
C3: C2 134.1, C4 144.8, H14 108.5
C4: C3 144.8, C5 134.7, H15 108.5
C5: C4 134.7, C6 144.7, H16 108.5
C6: C5 144.7, C7 134.2, H17 108.6
C7: C6 134.2, C8 149.4, H18 108.6
C8: C7 149.4, C9 152.6, H19 109.2, H20 109.1
C9: C8 152.6, H21 109.0, H22 108.9, H23 109.0

Double bonds: C2=C3, C4=C5, C6=C7

SMILES: C/C=C/C=C/C=C/CC